Bonds broken and formed (calculated, isolated molecules, 298.15 K, bond dissociation enthalpies in kJ/mol, from a machine-learned potential, ±2 kJ/mol):

O=C(CC1CC1)OCF + ClCl → Cl + O=C(CC1CC1)OC(F)Cl; broken H-C in O=C(CC1CC1)OCF 425.1, Cl-Cl in ClCl 242.0; formed H-Cl in Cl 431.1, C-Cl in O=C(CC1CC1)OC(F)Cl 356.0; ΔH 667.1 - 787.1 = -120.0 kJ/mol